# Computed torsional energies (isolated molecules, the rest relaxed at each angle, atoms numbered as in the SMILES, hydrogens last, ±0.1 kcal/mol)

## CC(C)(C)CCBr

C2-C5-C6-Br7 angle (degrees),relative energy (kcal/mol)
-165,0.4
-150,1.4
-135,2.5
-120,2.8
-105,2.2
-90,1.7
-75,1.9
-60,2.3
-45,3.8
-30,6.0
-15,8.0
0,8.7
15,8.0
30,6.0
45,3.8
60,2.3
75,1.9
90,1.7
105,2.2
120,2.8
135,2.5
150,1.4
165,0.4
180,0.0

## C#C[C@@H](C)N

C2-C3-N5-H11 angle (degrees),relative energy (kcal/mol)
-165,1.7
-150,2.2
-135,2.7
-120,2.6
-105,2.0
-90,1.1
-75,0.3
-60,0.0
-45,0.3
-30,1.1
-15,2.1
0,2.6
15,2.4
30,1.9
45,1.4
60,1.3
75,1.8
90,2.7
105,3.6
120,4.1
135,3.7
150,2.8
165,2.0
180,1.6

## N[C@@H]1CC1=O

H6-N1-C2-C3 angle (degrees),relative energy (kcal/mol)
-165,2.7
-150,3.9
-135,4.5
-120,4.0
-105,3.0
-90,2.0
-75,1.4
-60,1.2
-45,1.5
-30,1.8
-15,2.0
0,2.1
15,1.9
30,1.7
45,1.7
60,2.0
75,2.3
90,2.2
105,1.5
120,0.7
135,0.1
150,0.0
165,0.4
180,1.4